Electron affinities of radicals, calculated (gas phase, 298.15 K, ±0.03 eV)

radical,anion,electron affinity (eV)
[C]#CCC(=O)N(C)Cc1ccccc1,[C-]#CCC(=O)N(C)Cc1ccccc1,3.398
C#C[CH]C(=O)N(C)Cc1ccccc1,C#C[CH-]C(=O)N(C)Cc1ccccc1,2.014
COP(=O)(OC)O[CH]C(=O)OCSC,COP(=O)(OC)O[CH-]C(=O)OCSC,2.252
C=CCC([O])CC(F)(F)F,C=CCC([O-])CC(F)(F)F,2.543